# Reaction enthalpies from bond strengths (computed, gas phase, 298.15 K, bond dissociation enthalpies in kJ/mol, ±2 kJ/mol)

CCC(O)=CC(F)(F)F + BrBr → CBr + OC(=CC(F)(F)F)CBr; broken C-C in CCC(O)=CC(F)(F)F 333.7, Br-Br in BrBr 192.5; formed C-Br in CBr 293.5, C-Br in OC(=CC(F)(F)F)CBr 236.0; ΔH 526.2 - 529.5 = -3.3 kJ/mol

CCC(C)N + N → CN + CCCN; broken C-C in CCC(C)N 349.2, N-H in N 448.6; formed C-N in CN 352.4, C-H in CCCN 386.1; ΔH 797.8 - 738.5 = 59.3 kJ/mol

O=Cc1ccc(O)s1 + N → Nc1ccc(C=O)s1 + O; broken C-O in O=Cc1ccc(O)s1 468.0, N-H in N 448.6; formed C-N in Nc1ccc(C=O)s1 447.4, O-H in O 496.4; ΔH 916.6 - 943.8 = -27.2 kJ/mol